**Calculated enthalpies of isomers (gas phase, 298.15 K)**

C11H13NO4 (±0.03 eV):

isomer                              ΔH relative to the lowest isomer listed (eV)
O=C(O)COC(=O)NCCc1ccccc1            0.000
O=C(O)CCC(=O)NCOc1ccccc1            0.260
N[C@@H](C(=O)O)C(=O)OCCc1ccccc1     0.345
COCNC(=O)c1cccc(C(=O)OC)c1          0.871
CC(C)COC(=O)c1cccc([N+](=O)[O-])c1  3.261
COC(=O)c1cccc([N+](=O)[O-])c1C(C)C  3.712

C10H10O2S (±0.02 eV):

isomer                         ΔH relative to the lowest isomer listed (eV)
O=C(O)C/C=C/C=C/c1cccs1        0.000
CC(=O)CC(=O)/C=C/c1cccs1       0.204
CC(=O)O/C=C\C=C\c1cccs1        0.303
COC(=O)/C=C/C=C/c1cccs1        0.341
C=C/C=C/C(=O)OCc1cccs1         0.582
O=C(/C=C/Oc1ccccc1)CS          0.583
CC(=O)[C@@H](C=O)/C=C/c1cccs1  0.619
CC(=O)/C=C/[C@@H](C=O)c1cccs1  0.687
COC(=O)CC=C=Cc1cccs1           1.172
CC(=O)OC=C=CCc1cccs1           1.329
O=C(/C=C/c1cccs1)C[C@@H]1CO1   1.490
C[S@@](=O)C=C=COc1ccccc1       2.562

C9H17NO (±0.009 eV):

isomer                     ΔH relative to the lowest isomer listed (eV)
C1CC[C@@H]2CNCC[C@H]2OC1   0.000
C1CC[C@@H]2CNCC[C@@H]2OC1  0.042

C10H11F3N2O4S (±0.04 eV):

isomer                                         ΔH relative to the lowest isomer listed (eV)
COC(=O)[C@@H]1CSc2nc(O)[nH]c2C[C@H]1OC(F)(F)F  0.000
CC(=O)Nc1cc(N)cc(OC(F)(F)F)c1S(C)(=O)=O        0.113